Computed positions (Å), a relaxed molecule. Atoms in the order of the SMILES, hydrogens last

C[S@@](=O)COCN

atom	x (Å)	y (Å)	z (Å)
C1	-1.618	1.130	-0.866
S2	-1.255	-0.608	-1.105
O3	-0.017	-0.679	-1.930
C4	-0.804	-0.961	0.636
O5	0.088	-0.089	1.237
C6	1.493	-0.364	1.002
N7	2.085	0.286	-0.108
H8	-2.496	1.226	-0.229
H9	-0.755	1.609	-0.411
H10	-1.820	1.541	-1.851
H11	-1.749	-0.937	1.182
H12	-0.427	-1.988	0.605
H13	1.601	-1.445	0.888
H14	1.978	-0.042	1.919
H15	1.617	0.033	-0.972
H16	2.081	1.289	0.001